Geometry, computed (isolated molecules, Å, at the energy minimum):

52
C17H29N5O
H 1.1564 -2.5505 -1.6790
C 1.3333 -1.7956 -0.9133
C 3.3164 -0.0170 -3.5029
H -0.7464 -1.4975 1.6634
H -0.9937 -2.1847 -1.8361
H -0.4311 3.4710 0.0183
H 2.4152 0.2612 -4.0471
C 2.3517 0.5417 -0.6106
H 3.9798 -2.2299 -1.0970
C -1.2480 0.6170 3.5362
H 1.1511 -0.1626 -2.2560
H -0.5588 2.9588 2.3607
C -4.6368 -1.4136 -0.7388
H 4.8809 -1.8840 -2.5662
C -0.0208 0.5060 1.2981
C -3.3455 -1.6972 -1.0480
H 0.8409 0.8502 1.8852
H 1.7697 2.4326 0.2160
N 2.9947 -1.0189 -2.5040
H -1.0995 -0.4591 3.6602
C 1.3615 1.6982 -0.4859
C -0.0349 1.3087 -0.0159
C 1.9316 -0.5632 -1.6012
H -1.8358 2.4861 -0.3502
H 1.2851 2.2031 -1.4539
C -2.5159 1.0318 4.2713
H -2.1365 0.4726 1.5852
H 3.3069 0.9582 -0.9350
C -1.2746 0.9593 2.0551
C 4.2048 -1.4561 -1.8276
H 4.7382 -0.6417 -1.3169
C -1.0790 -1.7400 -0.8456
H -5.1023 -0.9366 0.1021
C -1.3123 2.4538 1.7474
N -3.3842 -2.3306 -2.2804
H 3.7618 0.8957 -3.0781
H 2.0444 -2.2086 -0.1958
N -2.2109 -1.4168 -0.3154
H -2.6594 2.1111 4.2320
C -0.9368 2.5364 0.2641
O -5.4264 -1.8473 -1.7279
H -2.2736 2.9184 1.9632
H -0.3796 1.1044 3.9916
H -0.5094 0.7041 -0.7883
N 0.0899 -1.5515 -0.2078
N -4.5671 -2.4285 -2.6931
H -2.4805 0.7385 5.3195
H -3.3918 0.5628 3.8214
C 0.0945 -1.0304 1.1498
H 4.0301 -0.4356 -4.2110
H 2.5398 0.1056 0.3750
H 1.0129 -1.3898 1.6131

Structure: CC[C@H]1CC[C@H]2CC[C@@H](N(C)C)CN(/C=N/c3conn3)C[C@@H]21

25
C11H9N3O2
O 1.4496 -1.8810 -1.7682
C -2.0092 -0.8013 0.2118
C 1.5465 -1.0113 -0.9463
C 2.5327 0.7375 0.2314
N 2.6987 -0.2832 -0.6829
C -0.9042 -0.4310 -0.5455
H 0.4853 -1.2461 0.8462
C 0.4785 -0.5193 0.0277
H -0.3178 0.3584 -2.4701
N 1.4474 -0.8498 3.5401
H -0.2874 1.3677 2.1477
H -2.6468 0.5737 -3.2623
H 3.5849 -0.4943 -1.1136
O 3.3993 1.4475 0.6693
H 1.3391 2.0463 2.2733
H -4.1544 -0.9252 0.2459
C 1.0436 0.8143 0.5404
C -1.1361 0.0745 -1.8217
C -3.2814 -0.6431 -0.3279
H 0.6501 1.6289 -0.0729
C -2.4445 0.1899 -2.2710
H -1.8878 -1.2155 1.2041
C 1.1552 0.0598 2.8895
N -3.5131 -0.1547 -1.5469
C 0.7716 1.1573 2.0019

Structure: N#CC[C@H]1C(=O)NC(=O)[C@@H]1c1ccncc1

25
C8H16O
H -1.2402 0.6518 1.1754
H -1.4398 -1.1348 -2.9340
H 0.0081 1.6182 3.1034
C -0.6050 -0.9997 -0.9422
H 0.5803 -0.7192 2.4056
C 0.5175 1.4317 2.1565
H 1.2412 -2.0193 -0.4165
C -1.7804 -1.1958 -1.8987
C 0.0881 1.3657 -0.3254
H -2.2423 -2.1733 -1.7548
C 0.4118 -2.1272 -1.1144
C 0.0511 0.3305 -1.1700
H -0.0529 -3.0999 -0.9513
H -0.9829 -1.0408 0.0802
C -0.5243 1.4597 1.0344
H 1.7973 -0.0904 1.2987
O 0.7515 2.5336 -0.6215
H -2.5386 -0.4281 -1.7498
H 1.9973 0.1167 3.0386
C 1.2678 0.1099 2.2299
H 0.8194 -2.1173 -2.1272
H 0.5498 0.4445 -2.1319
H -1.0786 2.3991 1.0801
H 1.1840 2.4323 -1.4730
H 1.2201 2.2522 2.0078

Structure: CCC/C(O)=C\C(C)C

22
C8H14
H -1.2108 -1.0291 -1.8753
C -1.3686 1.0995 0.2016
H 0.0684 -1.5398 0.8814
H -1.1970 -2.6009 -0.9564
C -0.7011 -1.6661 -1.1677
C 2.5236 0.8036 0.1130
H 3.0518 1.1619 0.9978
H -1.9459 0.8785 -0.6998
C 0.8010 -1.6457 -1.1873
H -1.2775 2.1847 0.2641
H 3.0479 1.2125 -0.7530
H 0.9511 2.3327 0.2420
H -3.1161 1.0361 1.4862
H 2.6049 -0.2790 0.0849
H 1.3272 -2.5678 -0.9902
H 1.2766 -0.9907 -1.9015
C 0.0589 -0.9938 -0.0545
C 0.0043 0.4937 0.0803
H -1.5882 0.7818 2.3337
H -2.2769 -0.5057 1.3445
C 1.0997 1.2615 0.1427
C -2.1334 0.5722 1.4136

Structure: C/C=C(/CC)C1CC1

22
C8H12N2
C 0.9963 1.5910 0.4658
H 0.0511 1.1646 2.8748
C -0.4727 0.4851 2.2019
C 1.5189 1.6080 -0.8179
H -0.3570 -0.5257 2.5930
H -2.0930 1.8603 1.7751
H -0.1293 -2.9594 -0.6239
H 1.2303 2.3730 1.1741
H -2.4155 0.7691 3.1247
H 1.2729 -2.9892 -1.4296
C 1.1899 0.5772 -1.6882
C 0.3477 -0.4347 -1.2380
H 1.5806 0.5493 -2.6956
H -1.1235 -1.5583 -2.2749
C -0.0458 -1.5997 -2.1132
H 0.4325 -1.5073 -3.0877
N 0.2712 -2.9092 -1.5532
C 0.1586 0.5401 0.8406
N -0.1569 -0.4512 0.0013
C -1.9558 0.8429 2.1404
H 2.1740 2.4080 -1.1340
H -2.4746 0.1661 1.4643

Structure: CCc1cccc(CN)n1